## Tautomeric equilibria, calculated (isolated molecules, 298.15 K, ±2 kJ/mol)

tautomer A,tautomer B,ΔH (A to B) (kJ/mol),ΔG (A to B) (kJ/mol)
CC(=O)OC(O)=C(O)CO,CC(=O)OC(O)C(O)C=O,-55.2,-55.0
CC(=O)OC(O)C(=O)CO,CC(=O)OC(O)C(O)C=O,-5.2,-6.2
C=C(O)OC(O)C(O)C=O,CC(=O)OC(O)C(O)C=O,-119.1,-121.1
CC(=O)OC(=O)C(O)CO,CC(=O)OC(O)C(O)C=O,11.7,13.0
Cc1ccc(C2=C(O)C(O)N2)cc1,Cc1ccc(C2NC(=O)C2O)cc1,-108.3,-106.1
Cc1ccc(C2NC(O)C2=O)cc1,Cc1ccc(C2NC(=O)C2O)cc1,-70.9,-70.4
Cc1ccc(C2NC(O)=C2O)cc1,Cc1ccc(C2NC(=O)C2O)cc1,-133.8,-131.5
Cc1ccc(C2N=C(O)C2O)cc1,Cc1ccc(C2NC(=O)C2O)cc1,-61.8,-62.4
CN(C)C1CCC(=C(O)O)CC1C(C)(C)C,CN(C)C1CCC(C(=O)O)CC1C(C)(C)C,-107.6,-105.0
C=C(C)C1COC(=O)C1C=C(O)O,C=C(C)C1COC(=O)C1CC(=O)O,-88.7,-90.3
C=C(C)C1COC(O)=C1CC(=O)O,C=C(C)C1COC(=O)C1CC(=O)O,-88.1,-87.7
C=C(C)C1COC(O)=C1C=C(O)O,C=C(C)C1COC(=O)C1CC(=O)O,-180.9,-178.8
NCOC(O)=NCBr,NCOC(=O)NCBr,-76.0,-78.1
C=C(O)OOC(=O)Cc1ccco1,CC(=O)OOC(=O)Cc1ccco1,-98.3,-101.7
N=C(O)c1cnccc1C(=O)O,NC(=O)c1cnccc1C(=O)O,-56.0,-54.9
COC(=O)c1cc(=N)[nH]c(N)n1,COC(=O)c1cc(N)nc(N)n1,-62.8,-63.0
COC(=O)c1cc(N)nc(=N)[nH]1,COC(=O)c1cc(N)nc(N)n1,-56.3,-55.6
COC(=O)c1cc(N)[nH]c(=N)n1,COC(=O)c1cc(N)nc(N)n1,-91.7,-90.8
COC(=O)c1cc(=N)[nH]c(=N)[nH]1,COC(=O)c1cc(N)nc(N)n1,-72.4,-71.7
C=C(O)C1CCN(c2ccccc2)C1,CC(=O)C1CCN(c2ccccc2)C1,-42.9,-46.1
CC(O)=C1CCN(c2ccccc2)C1,CC(=O)C1CCN(c2ccccc2)C1,-40.3,-39.7
CSCC(C)=C(N)O,CSCC(C)C(N)=O,-86.0,-86.4
CSCC(C)C(=N)O,CSCC(C)C(N)=O,-51.1,-53.3
C#CC(C)CCOC(=C)O,C#CC(C)CCOC(C)=O,-110.0,-112.0
C#CCN=C(O)OCC(=C)O,C#CCNC(=O)OCC(C)=O,-112.8,-116.9
C#CCN=C(O)OCC(C)=O,C#CCNC(=O)OCC(C)=O,-78.1,-78.8
C#CCNC(=O)OCC(=C)O,C#CCNC(=O)OCC(C)=O,-36.7,-38.9
C#CCNC(=O)OC=C(C)O,C#CCNC(=O)OCC(C)=O,-38.6,-37.8